**Isomers (computed, gas phase, 298.15 K)**

C15H22N2O3 (±4 kJ/mol):

| isomer | relative enthalpy (kJ/mol) |
| --- | --- |
| C#C[C@H](C)[C@@H](OC)[C@H](C)[C@@](C)(NN)c1coc(C=O)c1 | 439 |
| O=C(N[C@H]1CCCC[C@H]1OCC1CCC1)c1cnco1 | 127 |
| O=C(OC1(CCO)CCCCCCC1)c1cnccn1 | 89 |
| Cc1cc(CO[C@H]2CCCOC2)ccc1NCC(N)=O | 51 |
| CC(=O)N[C@H]1CCN[C@@H](Oc2cccc(CCO)c2)C1 | 0 |

C10H9F3 (±1 kJ/mol):

| isomer | relative enthalpy (kJ/mol) |
| --- | --- |
| CC#C[C@@H]1C=C[C@H](C(F)(F)F)C=C1 | 1 |
| CC#C[C@@H]1C=C[C@@H](C(F)(F)F)C=C1 | 0 |

C11H16S (±0.9 kJ/mol):

| isomer | relative enthalpy (kJ/mol) |
| --- | --- |
| CC(C)(C)[C@H]1C[C@H]1c1cccs1 | 9 |
| CC(C)(C)[C@H]1C[C@@H]1c1cccs1 | 0 |

C6H10N2 (±0.8 kJ/mol):

| isomer | relative enthalpy (kJ/mol) |
| --- | --- |
| N#CC[C@H]1CC[C@H]1N | 6 |
| N#CC[C@H]1CC[C@@H]1N | 0 |

C11H11ClFN (±1 kJ/mol):

| isomer | relative enthalpy (kJ/mol) |
| --- | --- |
| C=C[C@H](N/C=C/F)c1ccc(Cl)cc1 | 9 |
| C=C[C@H](N/C=C\F)c1ccc(Cl)cc1 | 0 |

C5H12N2O (±1.5 kJ/mol):

| isomer | relative enthalpy (kJ/mol) |
| --- | --- |
| NN[C@H]1CCCCO1 | 59 |
| N=C(CN)CCCO | 0 |

C5H12N2O2S (±0.8 kJ/mol):

| isomer | relative enthalpy (kJ/mol) |
| --- | --- |
| ON[C@H]1C[C@H](O)NC[C@@H]1S | 10 |
| ON[C@H]1C[C@H](O)NC[C@H]1S | 6 |
| ON[C@H]1C[C@@H](O)NC[C@H]1S | 2 |
| ON[C@H]1C[C@@H](O)NC[C@@H]1S | 0 |

C9H10OS (±0.9 kJ/mol):

| isomer | relative enthalpy (kJ/mol) |
| --- | --- |
| Cc1ccc([C@H]2O[C@@H]2S)cc1 | 1 |
| Cc1ccc([C@H]2O[C@H]2S)cc1 | 0 |